**Calculated reaction thermochemistry (isolated molecules, 298.15 K, ±0.03 eV)**

reaction: heat of reaction (eV); Gibbs energy of reaction (eV)
- OCc1cnc(Br)cn1 + ClCl (chlorine) = OCc1cnc(Br)c(Cl)n1 + Cl (hydrogen chloride): -1.201; -1.177
- OCc1cnc(Br)cn1 + ClCl (chlorine) = OCc1ncc(Br)nc1Cl + Cl (hydrogen chloride): -1.302; -1.272
- OCc1cnc(Br)cn1 + ClCl (chlorine) = OC(Cl)c1cnc(Br)cn1 + Cl (hydrogen chloride): -1.415; -1.377
- OCc1cnc(Br)cn1 + Cl (hydrogen chloride) = OCc1cnc(Cl)cn1 + Br (hydrogen bromide): 0.028; 0.028
- OCc1cnc(Br)cn1 + O[N+](=O)[O-] (nitric acid) = O=[N+]([O-])c1nc(CO)cnc1Br + O (water): -0.915; -0.878
- OCc1cnc(Br)cn1 = O=Cc1cnc(Br)cn1 + [H][H] (hydrogen): 0.777; 0.408
- OCc1cnc(Br)cn1 + O[N+](=O)[O-] (nitric acid) = O=[N+]([O-])c1nc(Br)cnc1CO + O (water): -1.032; -0.960
- OCc1cnc(C2CC2)cn1 = O=Cc1cnc(C2CC2)cn1 + [H][H] (hydrogen): 0.742; 0.370
- OCc1cnc(C2CC2)cn1 + [H][H] (hydrogen) = CCCc1cnc(CO)cn1: -1.492; -1.163
- OCc1cnc(C2CC2)cn1 + O[N+](=O)[O-] (nitric acid) = O=[N+]([O-])c1nc(C2CC2)cnc1CO + O (water): -1.020; -0.939
- OCc1cnc(C2CC2)cn1 + ClCl (chlorine) = OCc1cnc(C2(Cl)CC2)cn1 + Cl (hydrogen chloride): -1.192; -1.156
- OCc1cnc(C2CC2)cn1 + O[N+](=O)[O-] (nitric acid) = O=[N+]([O-])c1nc(CO)cnc1C1CC1 + O (water): -1.061; -1.009
- OCc1cnc(C2CC2)cn1 + [H][H] (hydrogen) = CC(C)c1cnc(CO)cn1: -1.551; -1.213
- OCc1cnc(C2CC2)cn1 + ClCl (chlorine) = OCc1cnc(C2CC2)c(Cl)n1 + Cl (hydrogen chloride): -1.278; -1.256
- OCc1cnc(C2CC2)cn1 + ClCl (chlorine) = OCc1cnc(C2CC2Cl)cn1 + Cl (hydrogen chloride): -1.210; -1.190
- OCc1cnc(Cc2ccccc2)cn1 + ClCl (chlorine) = OCc1cnc(Cc2cccc(Cl)c2)cn1 + Cl (hydrogen chloride): -1.277; -1.243
- OCc1cnc(Cc2ccccc2)cn1 + O[N+](=O)[O-] (nitric acid) = O=[N+]([O-])c1ccccc1Cc1cnc(CO)cn1 + O (water): -1.241; -1.152
- OCc1cnc(Cc2ccccc2)cn1 + O[N+](=O)[O-] (nitric acid) = O=[N+]([O-])c1cccc(Cc2cnc(CO)cn2)c1 + O (water): -1.325; -1.250
- OCc1cnc(Cc2ccccc2)cn1 = O=Cc1cnc(Cc2ccccc2)cn1 + [H][H] (hydrogen): 0.763; 0.394
- OCc1cnc(Cc2ccccc2)cn1 + ClCl (chlorine) = OCc1cnc(Cc2ccccc2)c(Cl)n1 + Cl (hydrogen chloride): -1.307; -1.268
- OCc1cnc(Cc2ccccc2)cn1 + ClCl (chlorine) = OCc1cnc(C(Cl)c2ccccc2)cn1 + Cl (hydrogen chloride): -1.164; -1.135
- OCc1cnc(Cc2ccccc2)cn1 + C (methane) = CO (methanol) + Cc1cnc(Cc2ccccc2)cn1: 0.236; 0.126